Computed conformers (gas phase, atoms numbered as in the SMILES, hydrogens last, from a machine-learned potential, ±0.4 kJ/mol)

**C=C[C@H](OC(=O)CCC(=O)O)[C@H]1CO1**

conformer: shape | energy above the lowest (kJ/mol)
1: C1-C2-C3-O4 -2°; C2-C3-O4-C5 152°; C3-O4-C5-O6 0°; O4-C5-C7-C8 166°; C5-C7-C8-C9 -67° | 0.0
2: C1-C2-C3-O4 -121°; C2-C3-O4-C5 157°; C3-O4-C5-O6 1°; O4-C5-C7-C8 168°; C5-C7-C8-C9 -67° | 1.6
3: C1-C2-C3-O4 -114°; C2-C3-O4-C5 84°; C3-O4-C5-O6 5°; O4-C5-C7-C8 167°; C5-C7-C8-C9 -67° | 2.1
4: C1-C2-C3-O4 -121°; C2-C3-O4-C5 154°; C3-O4-C5-O6 -10°; O4-C5-C7-C8 -29°; C5-C7-C8-C9 -53° | 2.5
5: C1-C2-C3-O4 -129°; C2-C3-O4-C5 154°; C3-O4-C5-O6 -5°; O4-C5-C7-C8 -24°; C5-C7-C8-C9 -59° | 4.4

**C=C[C@H](OC(=O)CCC(=O)O)[C@@H]1CO1**

1: C1-C2-C3-O4 -124°; C2-C3-O4-C5 150°; C3-O4-C5-O6 0°; O4-C5-C7-C8 -164°; C5-C7-C8-C9 65° | 0.0
2: C1-C2-C3-O4 6°; C2-C3-O4-C5 144°; C3-O4-C5-O6 0°; O4-C5-C7-C8 -5°; C5-C7-C8-C9 -61° | 6.7
3: C1-C2-C3-O4 -116°; C2-C3-O4-C5 89°; C3-O4-C5-O6 -8°; O4-C5-C7-C8 -23°; C5-C7-C8-C9 -51° | 8.6
4: C1-C2-C3-O4 -2°; C2-C3-O4-C5 146°; C3-O4-C5-O6 2°; O4-C5-C7-C8 167°; C5-C7-C8-C9 -67° | 9.6
5: C1-C2-C3-O4 -109°; C2-C3-O4-C5 -61°; C3-O4-C5-O6 0°; O4-C5-C7-C8 171°; C5-C7-C8-C9 -68° | 11.2

**CC[C@@H]1CC[C@@H](F)CC1**

1: C1-C2-C3-C4 -63°; C2 on C3 equatorial; F7 on C6 equatorial | 0.0
2: C1-C2-C3-C4 62°; C2 on C3 equatorial; F7 on C6 equatorial | 3.7
3: C1-C2-C3-C4 -178° | 22.4
4: C1-C2-C3-C4 -72° | 24.4
5: C1-C2-C3-C4 53° | 26.6